Calculated reaction energies (gas phase, 298.15 K, ±0.4 to 0.7 kcal/mol)

reaction: type | heat of reaction (kcal/mol)
O=CC(C(=O)O)C(=O)O + water, O -> O=C(O)C(C(=O)O)C(O)O: hydration of the carbonyl group | -10.0
O=CC(C(=O)O)C(=O)O + methylamine, CN -> CNC(=O)C(C=O)C(=O)O + water, O: condensation of the acid with methylamine | -12.3
O=CC(C(=O)O)C(=O)O + methane, C -> acetaldehyde, CC=O + malonic acid, O=C(O)CC(=O)O: exchange of groups with methane | 0.5
O=CC(C(=O)O)C(=O)O + methane, C -> formaldehyde, C=O + CC(C(=O)O)C(=O)O: exchange of groups with methane | 8.2
O=CC(C(=O)O)C(=O)O + hydrogen, [H][H] -> O=C(O)C(CO)C(=O)O: hydrogenation of the C=O bond | -21.0
O=CC(C(=O)O)C(=O)O + hydroxylamine, NO -> O=C(O)C(C=NO)C(=O)O + water, O: oxime formation | -12.9
O=CC(C(=O)O)C(=O)O -> O=CCC(=O)O + carbon dioxide, O=C=O: loss of carbon dioxide | -9.3
O=CC(C(=O)O)C(=O)O + hydrogen cyanide, C#N -> N#CC(O)C(C(=O)O)C(=O)O: addition of hydrogen cyanide to the carbonyl group | -14.5
C#C[SiH2]C + chlorine, ClCl -> C#C[SiH2]CCl + hydrogen chloride, Cl: chlorination of a saturated carbon | -23.8
C#C[SiH2]C + hydrogen, [H][H] -> C=C[SiH2]C: hydrogenation of the C#C bond to C=C | -33.2
C=Cc1ccccc1F + nitric acid, O[N+](=O)[O-] -> C=Cc1cccc([N+](=O)[O-])c1F + water, O: nitration of the aromatic ring with nitric acid | -23.1
C=Cc1ccccc1F + hydrogen chloride, Cl -> CC(Cl)c1ccccc1F: addition of hydrogen chloride to the C=C bond | -13.9
C=Cc1ccccc1F + water, O -> CC(O)c1ccccc1F: addition of water to the C=C bond | -10.1
C=Cc1ccccc1F + methane, C -> ethylene, C=C + Cc1ccccc1F: exchange of groups with methane | 5.8
C=Cc1ccccc1F + hydrogen chloride, Cl -> Fc1ccccc1CCCl: addition of hydrogen chloride to the C=C bond | -13.5
C=Cc1ccccc1F + nitric acid, O[N+](=O)[O-] -> C=Cc1ccc([N+](=O)[O-])cc1F + water, O: nitration of the aromatic ring with nitric acid | -29.3
C=Cc1ccccc1F + hydrogen bromide, Br -> Fc1ccccc1CCBr: addition of hydrogen bromide to the C=C bond | -15.7
C=Cc1ccccc1F + chlorine, ClCl -> C=Cc1ccc(Cl)cc1F + hydrogen chloride, Cl: chlorination of the aromatic ring | -28.7
C#CN=CC=CCC + 1,3-butadiene, C=CC=C -> C#CN=CC1CC=CCC1CC: Diels-Alder reaction with 1,3-butadiene | -34.4
C#CN=CC=CCC + bromine, BrBr -> C#CN=CC(Br)C(Br)CC: addition of bromine to the C=C bond | -22.1
C#CN=CC=CCC + chlorine, ClCl -> C#CN=CC=CC(C)Cl + hydrogen chloride, Cl: chlorination of a saturated carbon | -29.7
C#CN=CC=CCC + hydrogen chloride, Cl -> C#CN=CCC(Cl)CC: addition of hydrogen chloride to the C=C bond | -10.5
C#CN=CC=CCC + hydrogen, [H][H] -> C#CN=CCCCC: hydrogenation of the C=C bond | -23.9
C#CN=CC=CCC + hydrogen bromide, Br -> C#CN=CCC(Br)CC: addition of hydrogen bromide to the C=C bond | -12.3
C#CN=CC=CCC + hydrogen chloride, Cl -> C#CN=CC(Cl)CCC: addition of hydrogen chloride to the C=C bond | -8.6
C#CN=CC=CCC + methane, C -> C#CN=C + CC=CCC: exchange of groups with methane | 13.4